# Bonds broken and formed, calculated (isolated molecules, 298.15 K, bond dissociation enthalpies in kJ/mol, machine-learned potential, ±2 kJ/mol)

CCC1CCCS1 + chlorine, ClCl -> chloroethane, CCCl + ClC1CCCS1
Broken: C-C in CCC1CCCS1 338.6, Cl-Cl in chlorine, ClCl 242.0
Formed: C-Cl in chloroethane, CCCl 354.2, C-Cl in ClC1CCCS1 319.3
ΔH = 580.6 - 673.5 = -92.9 kJ/mol